Computed vibrations (gas phase, harmonic):

O=C(O)CCC#CCl, C5H5ClO2:

Vibrational wavenumbers, cm⁻¹: 41, 65, 74, 196, 196, 266, 360, 394, 497, 523, 595, 652, 684, 786, 904, 1044, 1063, 1113, 1164, 1198, 1285, 1319, 1358, 1435, 1470, 1487, 1818, 2299, 3064, 3072, 3100, 3120, 3773
Zero-point energy: 241.7 kJ/mol
Entropy at 298.15 K (vibrations below 60 cm^-1 counted as 60): 394.4 J/(mol K)
Rotational constants (GHz): 7.830, 0.474, 0.449

CO[C@@H](C=O)CCC#N, C6H9NO2:

Vibrational wavenumbers, cm⁻¹: 37, 49, 81, 126, 175, 194, 236, 275, 300, 368, 425, 485, 544, 606, 792, 848, 937, 938, 1037, 1082, 1094, 1110, 1170, 1188, 1205, 1252, 1265, 1318, 1353, 1367, 1397, 1409, 1477, 1485, 1488, 1505, 1515, 1787, 2297, 2920, 3008, 3017, 3058, 3073, 3079, 3115, 3131, 3153
Zero-point energy: 381.4 kJ/mol
Entropy at 298.15 K (vibrations below 60 cm^-1 counted as 60): 418.4 J/(mol K)
Rotational constants (GHz): 2.110, 1.081, 0.902

CO[C@@]1(C(=O)Oc2ccc(C(F)(F)F)c(O)c2)CC[C@H](C(F)F)C1, C15H15F5O4:

Vibrational wavenumbers, cm⁻¹: 9, 18, 30, 38, 42, 52, 75, 88, 107, 120, 144, 160, 191, 198, 218, 226, 241, 274, 290, 309, 321, 361, 366, 381, 394, 414, 431, 475, 479, 507, 522, 532, 551, 580, 614, 620, 640, 661, 678, 726, 747, 751, 768, 773, 812, 828, 855, 874, 897, 919, 965, 970, 973, 1000, 1019, 1033, 1051, 1068, 1087, 1128, 1137, 1138, 1151, 1163, 1171, 1173, 1183, 1205, 1208, 1234, 1241, 1253, 1262, 1274, 1298, 1315, 1325, 1330, 1352, 1357, 1362, 1367, 1383, 1408, 1423, 1476, 1484, 1496, 1498, 1502, 1510, 1519, 1546, 1643, 1680, 1811, 3011, 3069, 3072, 3076, 3085, 3088, 3100, 3116, 3136, 3145, 3146, 3217, 3220, 3237, 3833
Zero-point energy: 765.7 kJ/mol
Entropy at 298.15 K (vibrations below 60 cm^-1 counted as 60): 658.3 J/(mol K)
Rotational constants (GHz): 0.563, 0.087, 0.081

CC(=O)NC[C@@H](O)P(C)C, C6H14NO2P:

Vibrational wavenumbers, cm⁻¹: 56, 63, 69, 78, 170, 191, 200, 212, 223, 232, 258, 269, 364, 410, 428, 437, 584, 613, 632, 658, 701, 725, 750, 820, 839, 888, 911, 954, 972, 993, 1041, 1063, 1110, 1156, 1252, 1289, 1307, 1313, 1323, 1344, 1390, 1409, 1466, 1470, 1474, 1478, 1479, 1481, 1488, 1495, 1567, 1721, 3014, 3033, 3036, 3053, 3058, 3122, 3122, 3126, 3128, 3137, 3138, 3157, 3606, 3664
Zero-point energy: 533.6 kJ/mol
Entropy at 298.15 K (vibrations below 60 cm^-1 counted as 60): 468.6 J/(mol K)
Rotational constants (GHz): 1.887, 0.749, 0.689

NC[C@@H]1CC[C@H](Oc2ccccc2)C1, C12H17NO:

Vibrational wavenumbers, cm⁻¹: 14, 54, 68, 115, 132, 192, 214, 234, 270, 318, 360, 411, 420, 433, 478, 521, 574, 604, 622, 704, 706, 764, 800, 826, 834, 847, 875, 886, 898, 928, 967, 973, 977, 995, 1012, 1024, 1032, 1046, 1051, 1086, 1103, 1105, 1140, 1170, 1187, 1194, 1210, 1236, 1249, 1275, 1297, 1306, 1321, 1329, 1342, 1354, 1360, 1362, 1383, 1397, 1435, 1480, 1486, 1491, 1503, 1516, 1532, 1634, 1651, 1661, 2964, 3032, 3043, 3046, 3050, 3062, 3066, 3100, 3105, 3121, 3182, 3189, 3203, 3211, 3220, 3503, 3588
Zero-point energy: 715.7 kJ/mol
Entropy at 298.15 K (vibrations below 60 cm^-1 counted as 60): 469.1 J/(mol K)
Rotational constants (GHz): 1.453, 0.339, 0.323

OB(O)C[C@@H](O)[C@@H](O)c1ccncc1, C8H12BNO4:

Vibrational wavenumbers, cm⁻¹: 40, 41, 60, 78, 93, 163, 213, 235, 255, 272, 326, 342, 382, 401, 415, 433, 468, 500, 563, 594, 624, 656, 676, 753, 765, 792, 835, 845, 872, 897, 980, 987, 1007, 1009, 1037, 1051, 1085, 1088, 1106, 1114, 1122, 1157, 1214, 1228, 1242, 1262, 1269, 1309, 1333, 1353, 1381, 1398, 1402, 1427, 1445, 1455, 1462, 1528, 1610, 1645, 3004, 3019, 3027, 3118, 3173, 3177, 3192, 3205, 3750, 3808, 3842, 3852
Zero-point energy: 547.1 kJ/mol
Entropy at 298.15 K (vibrations below 60 cm^-1 counted as 60): 488.2 J/(mol K)
Rotational constants (GHz): 1.626, 0.319, 0.296